Conformers (computed, isolated molecules, atoms numbered as in the SMILES, hydrogens last, ±0.004 eV)

**NN[C@@H]1CC[C@H]2Nc3nnsc3[C@]12Cl**

| conformer | shape | ΔE (eV) |
| --- | --- | --- |
| 1 | H15-N1-N2-C3 -153°; N1-N2-C3-C4 -170° | 0.000 |
| 2 | H15-N1-N2-C3 158°; N1-N2-C3-C4 -70° | 0.010 |
| 3 | H15-N1-N2-C3 -85°; N1-N2-C3-C4 -70° | 0.071 |
| 4 | H15-N1-N2-C3 65°; N1-N2-C3-C4 -81° | 0.153 |

**NN[C@@H]1CC[C@@H]2OCC[C@H]21**

| conformer | shape | ΔE (eV) |
| --- | --- | --- |
| 1 | H11-N1-N2-C3 31°; N1-N2-C3-C4 -172° | 0.000 |
| 2 | H11-N1-N2-C3 88°; N1-N2-C3-C4 176° | 0.021 |
| 3 | H11-N1-N2-C3 -157°; N1-N2-C3-C4 -175° | 0.034 |
| 4 | H11-N1-N2-C3 32°; N1-N2-C3-C4 -58° | 0.041 |
| 5 | H11-N1-N2-C3 157°; N1-N2-C3-C4 -69° | 0.047 |

**NN[C@@H]1CCC[C@@H](C=O)C1**

| conformer | shape | ΔE (eV) |
| --- | --- | --- |
| 1 | H11-N1-N2-C3 28°; N1-N2-C3-C4 -166°; C6-C7-C8-O9 133°; N2 on C3 equatorial; C8 on C7 axial | 0.000 |
| 2 | H11-N1-N2-C3 87°; N1-N2-C3-C4 -168°; C6-C7-C8-O9 -8°; N2 on C3 equatorial; C8 on C7 axial | 0.019 |
| 3 | H11-N1-N2-C3 -86°; N1-N2-C3-C4 -71°; C6-C7-C8-O9 135°; N2 on C3 equatorial; C8 on C7 axial | 0.030 |
| 4 | H11-N1-N2-C3 -86°; N1-N2-C3-C4 -63°; C6-C7-C8-O9 -7°; N2 on C3 equatorial; C8 on C7 axial | 0.058 |
| 5 | H11-N1-N2-C3 -150°; N1-N2-C3-C4 70°; C6-C7-C8-O9 133°; N2 on C3 equatorial; C8 on C7 axial | 0.064 |

**NN[C@@H]1CCC[C@@H](CC(=O)c2cnccc2S(N)(=O)=O)C1**

| conformer | shape | ΔE (eV) |
| --- | --- | --- |
| 1 | H22-N1-N2-C3 87°; N1-N2-C3-C4 73°; C6-C7-C8-C9 -166°; C7-C8-C9-O10 13°; C8-C9-C11-C12 57°; N2 on C3 axial; C8 on C7 equatorial; hydrogen bond N18-H···O10 2.14 Å | 0.000 |
| 2 | H22-N1-N2-C3 154°; N1-N2-C3-C4 -75°; C6-C7-C8-C9 173°; C7-C8-C9-O10 -124°; C8-C9-C11-C12 35°; hydrogen bond N18-H···O10 2.07 Å | 0.063 |
| 3 | H22-N1-N2-C3 -29°; N1-N2-C3-C4 -76°; C6-C7-C8-C9 -172°; C7-C8-C9-O10 14°; C8-C9-C11-C12 55°; hydrogen bond N18-H···O10 2.13 Å | 0.075 |
| 4 | H22-N1-N2-C3 160°; N1-N2-C3-C4 177°; C6-C7-C8-C9 -57°; C7-C8-C9-O10 112°; C8-C9-C11-C12 72°; N2 on C3 axial; C8 on C7 equatorial; hydrogen bond N18-H···O10 2.19 Å | 0.087 |
| 5 | H22-N1-N2-C3 154°; N1-N2-C3-C4 54°; C6-C7-C8-C9 -69°; C7-C8-C9-O10 -23°; C8-C9-C11-C12 40°; hydrogen bond N18-H···O10 2.09 Å | 0.106 |